# Computed conformers (isolated molecules, atoms numbered as in the SMILES, hydrogens last, ±0.4 kJ/mol)

## C=CCC(=O)Nc1cccc(C(C)(C)C)c1

{"conformer": "1", "shape": "C1-C2-C3-C4 112°; C2-C3-C4-O5 148°; C3-C4-N6-C7 -178°; C4-N6-C7-C8 177°; C10-C11-C12-C13 1°", "relative_energy_kj_per_mol": 0.00}
{"conformer": "2", "shape": "C1-C2-C3-C4 112°; C2-C3-C4-O5 148°; C3-C4-N6-C7 -177°; C4-N6-C7-C8 -1°; C10-C11-C12-C13 119°", "relative_energy_kj_per_mol": 1.91}
{"conformer": "3", "shape": "C1-C2-C3-C4 124°; C2-C3-C4-O5 72°; C3-C4-N6-C7 177°; C4-N6-C7-C8 180°; C10-C11-C12-C13 59°", "relative_energy_kj_per_mol": 5.86}
{"conformer": "4", "shape": "C1-C2-C3-C4 127°; C2-C3-C4-O5 53°; C3-C4-N6-C7 -179°; C4-N6-C7-C8 -3°; C10-C11-C12-C13 180°", "relative_energy_kj_per_mol": 6.65}

## C=CCC(=O)Nc1cccc(C(C)=O)c1

{"conformer": "1", "shape": "C1-C2-C3-C4 110°; C2-C3-C4-O5 149°; C3-C4-N6-C7 -177°; C4-N6-C7-C8 0°; C10-C11-C12-C13 1°", "relative_energy_kj_per_mol": 0.00}
{"conformer": "2", "shape": "C1-C2-C3-C4 110°; C2-C3-C4-O5 150°; C3-C4-N6-C7 -177°; C4-N6-C7-C8 -180°; C10-C11-C12-C13 178°", "relative_energy_kj_per_mol": 0.77}
{"conformer": "3", "shape": "C1-C2-C3-C4 -120°; C2-C3-C4-O5 -82°; C3-C4-N6-C7 -177°; C4-N6-C7-C8 -3°; C10-C11-C12-C13 1°", "relative_energy_kj_per_mol": 5.05}
{"conformer": "4", "shape": "C1-C2-C3-C4 125°; C2-C3-C4-O5 64°; C3-C4-N6-C7 179°; C4-N6-C7-C8 -1°; C10-C11-C12-C13 1°", "relative_energy_kj_per_mol": 5.13}
{"conformer": "5", "shape": "C1-C2-C3-C4 128°; C2-C3-C4-O5 50°; C3-C4-N6-C7 -178°; C4-N6-C7-C8 -5°; C10-C11-C12-C13 0°", "relative_energy_kj_per_mol": 5.40}

## C=CCC(=O)Nc1cccc(C(C)C)c1

{"conformer": "1", "shape": "C1-C2-C3-C4 -111°; C2-C3-C4-O5 -150°; C3-C4-N6-C7 177°; C4-N6-C7-C8 0°; C10-C11-C12-C13 62°", "relative_energy_kj_per_mol": 0.00}
{"conformer": "2", "shape": "C1-C2-C3-C4 111°; C2-C3-C4-O5 148°; C3-C4-N6-C7 -178°; C4-N6-C7-C8 1°; C10-C11-C12-C13 -122°", "relative_energy_kj_per_mol": 0.13}
{"conformer": "3", "shape": "C1-C2-C3-C4 123°; C2-C3-C4-O5 80°; C3-C4-N6-C7 177°; C4-N6-C7-C8 -177°; C10-C11-C12-C13 119°", "relative_energy_kj_per_mol": 3.41}
{"conformer": "4", "shape": "C1-C2-C3-C4 -125°; C2-C3-C4-O5 -68°; C3-C4-N6-C7 -178°; C4-N6-C7-C8 -3°; C10-C11-C12-C13 -61°", "relative_energy_kj_per_mol": 5.03}

## C=CCC(=O)Nc1cccc(C(F)(F)F)c1

{"conformer": "1", "shape": "C1-C2-C3-C4 111°; C2-C3-C4-O5 148°; C3-C4-N6-C7 -178°; C4-N6-C7-C8 -1°; C10-C11-C12-F13 27°", "relative_energy_kj_per_mol": 0.00}
{"conformer": "2", "shape": "C1-C2-C3-C4 110°; C2-C3-C4-O5 149°; C3-C4-N6-C7 -177°; C4-N6-C7-C8 180°; C10-C11-C12-F13 122°", "relative_energy_kj_per_mol": 1.32}
{"conformer": "3", "shape": "C1-C2-C3-C4 124°; C2-C3-C4-O5 69°; C3-C4-N6-C7 178°; C4-N6-C7-C8 0°; C10-C11-C12-F13 -38°", "relative_energy_kj_per_mol": 5.51}
{"conformer": "4", "shape": "C1-C2-C3-C4 -5°; C2-C3-C4-O5 104°; C3-C4-N6-C7 176°; C4-N6-C7-C8 5°; C10-C11-C12-F13 32°", "relative_energy_kj_per_mol": 7.73}

## C=CCC(=O)Nc1cccc(C(N)=O)c1

{"conformer": "1", "shape": "C1-C2-C3-C4 -110°; C2-C3-C4-O5 -152°; C3-C4-N6-C7 176°; C4-N6-C7-C8 -170°; C10-C11-C12-N13 165°", "relative_energy_kj_per_mol": 0.00}
{"conformer": "2", "shape": "C1-C2-C3-C4 109°; C2-C3-C4-O5 148°; C3-C4-N6-C7 -177°; C4-N6-C7-C8 -3°; C10-C11-C12-N13 18°", "relative_energy_kj_per_mol": 0.75}
{"conformer": "3", "shape": "C1-C2-C3-C4 -121°; C2-C3-C4-O5 -83°; C3-C4-N6-C7 -176°; C4-N6-C7-C8 0°; C10-C11-C12-N13 -17°", "relative_energy_kj_per_mol": 5.77}
{"conformer": "4", "shape": "C1-C2-C3-C4 -5°; C2-C3-C4-O5 105°; C3-C4-N6-C7 178°; C4-N6-C7-C8 177°; C10-C11-C12-N13 -168°", "relative_energy_kj_per_mol": 7.94}
{"conformer": "5", "shape": "C1-C2-C3-C4 -112°; C2-C3-C4-O5 85°; C3-C4-N6-C7 175°; C4-N6-C7-C8 -171°; C10-C11-C12-N13 165°", "relative_energy_kj_per_mol": 9.19}

## C=CCC(=O)Nc1cccc(C2CC2)c1

{"conformer": "1", "shape": "C1-C2-C3-C4 -111°; C2-C3-C4-O5 -148°; C3-C4-N6-C7 177°; C4-N6-C7-C8 0°; C10-C11-C12-C13 35°", "relative_energy_kj_per_mol": 0.00}
{"conformer": "2", "shape": "C1-C2-C3-C4 111°; C2-C3-C4-O5 148°; C3-C4-N6-C7 -177°; C4-N6-C7-C8 1°; C10-C11-C12-C13 -144°", "relative_energy_kj_per_mol": 0.41}
{"conformer": "3", "shape": "C1-C2-C3-C4 122°; C2-C3-C4-O5 86°; C3-C4-N6-C7 177°; C4-N6-C7-C8 180°; C10-C11-C12-C13 -146°", "relative_energy_kj_per_mol": 2.77}
{"conformer": "4", "shape": "C1-C2-C3-C4 110°; C2-C3-C4-O5 149°; C3-C4-N6-C7 -177°; C4-N6-C7-C8 -179°; C10-C11-C12-C13 120°", "relative_energy_kj_per_mol": 4.17}
{"conformer": "5", "shape": "C1-C2-C3-C4 4°; C2-C3-C4-O5 -103°; C3-C4-N6-C7 -175°; C4-N6-C7-C8 173°; C10-C11-C12-C13 146°", "relative_energy_kj_per_mol": 5.20}